Electron affinities of radicals (computed, gas phase, 298.15 K, ±2 kJ/mol):

radical: anion, electron affinity (kJ/mol)
- [O]CCc1cccc(C=CB(O)O)c1: [O-]CCc1cccc(C=CB(O)O)c1, 219
- [O]B(O)C=Cc1cccc(CCO)c1: [O-]B(O)C=Cc1cccc(CCO)c1, 327
- [O]Cc1cccc(C=CCF)c1: [O-]Cc1cccc(C=CCF)c1, 224
- [O]c1cccc(C=CCCl)c1: [O-]c1cccc(C=CCCl)c1, 246
- [O]c1cccc(C=CCc2ccccc2)c1: [O-]c1cccc(C=CCc2ccccc2)c1, 231